Relaxed molecules, calculated positions (Å). Atoms in the order of the SMILES, hydrogens last

Cc1ccc([C@@H](F)c2ccccc2)cc1:

Positions:
C1 -1.21 -3.10 3.12
C2 -0.53 -2.30 2.04
C3 0.83 -1.99 2.14
C4 1.46 -1.23 1.15
C5 0.74 -0.77 0.05
C6 1.43 0.01 -1.03
F7 1.57 -0.81 -2.15
C8 0.69 1.26 -1.42
C9 0.17 1.44 -2.70
C10 -0.51 2.61 -3.03
C11 -0.67 3.61 -2.08
C12 -0.16 3.44 -0.80
C13 0.52 2.27 -0.47
C14 -0.62 -1.08 -0.05
C15 -1.24 -1.84 0.93
H16 -0.49 -3.64 3.72
H17 -1.91 -3.81 2.69
H18 -1.78 -2.44 3.78
H19 1.40 -2.34 2.99
H20 2.51 -1.01 1.24
H21 2.44 0.26 -0.71
H22 0.31 0.66 -3.44
H23 -0.90 2.74 -4.03
H24 -1.20 4.52 -2.34
H25 -0.28 4.21 -0.06
H26 0.91 2.13 0.53
H27 -1.18 -0.73 -0.90
H28 -2.29 -2.08 0.84

Angles: C1–C2–C3 120°, C1–C2–C15 121°, C3–C2–C15 119°, C2–C3–C4 121°, C3–C4–C5 120°, C4–C5–C6 120°, C4–C5–C14 119°, C6–C5–C14 121°, C5–C6–F7 109°, C5–C6–C8 113°, F7–C6–C8 109°, C6–C8–C9 122°, C6–C8–C13 119°, C9–C8–C13 119°, C8–C9–C10 121°, C9–C10–C11 120°, C10–C11–C12 120°, C11–C12–C13 120°, C8–C13–C12 120°, C5–C14–C15 120°, C2–C15–C14 121°

COC(=O)c1cc([S@@](C)=O)[nH]n1:

Positions:
C1 1.95 -1.00 -3.71
O2 1.79 -0.59 -2.35
C3 0.53 -0.29 -2.02
O4 -0.41 -0.36 -2.77
C5 0.40 0.13 -0.61
C6 -0.81 0.53 -0.01
C7 -0.45 0.82 1.29
S8 -1.26 1.44 2.74
C9 -2.24 -0.04 3.06
O10 -0.18 1.48 3.76
N11 0.88 0.60 1.38
N12 1.42 0.18 0.24
H13 3.01 -1.19 -3.83
H14 1.37 -1.90 -3.90
H15 1.62 -0.22 -4.39
H16 -1.78 0.60 -0.47
H17 -2.79 0.15 3.98
H18 -2.92 -0.19 2.23
H19 -1.56 -0.88 3.19
H20 1.43 0.74 2.21

Angles: C1–O2–C3 114°, O2–C3–O4 125°, O2–C3–C5 112°, O4–C3–C5 123°, C3–C5–C6 124°, C3–C5–N12 124°, C6–C5–N12 112°, C5–C6–C7 104°, C6–C7–S8 136°, C6–C7–N11 107°, S8–C7–N11 117°, C7–S8–C9 96°, C7–S8–O10 104°, C9–S8–O10 107°, C7–N11–N12 113°, C5–N12–N11 104°